Enthalpies of isomers of C4H8ClN (calculated, isolated molecules, 298.15 K, ±0.16 kcal/mol)

| isomer | enthalpy above the lowest of these (kcal/mol) |
| --- | --- |
| N[C@H]1CC[C@@H]1Cl | 0.0 |
| N[C@H]1CC[C@H]1Cl | 0.8 |